## Computed tautomers (isolated molecules, 298.15 K, from a machine-learned potential, ±0.016 eV)

tautomer A         tautomer B        ΔH (A to B) (eV)  ΔG (A to B) (eV)  B at equilibrium (%)
OC(O)=C1COC(F)C1   O=C(O)C1COC(F)C1  -1.090            -1.071            >99
CCCOC(O)=CSC       CCCOC(=O)CSC      -0.888            -0.886            >99
COc1cc[nH]c(=N)c1  COc1ccnc(N)c1     -0.539            -0.541            >99
OCc1ccn[nH]1       OCc1cc[nH]n1      -0.024            -0.026            74
NC1=CC=NC(=O)C1    Nc1ccnc(O)c1      -0.883            -0.841            >99
NC1=CC(=O)N=CC1    Nc1ccnc(O)c1      -0.914            -0.876            >99
N=C1C=C(O)N=CC1    Nc1ccnc(O)c1      -1.283            -1.250            >99
N=C1C=CNC(=O)C1    Nc1ccnc(O)c1      -0.545            -0.519            >99
OC=CCCF            O=CCCCF           -0.343            -0.363            >99